# Computed bond dissociation enthalpy by substituent (gas phase, 298.15 K, machine-learned potential, ±0.02 eV)

substituent	molecule	product	bond dissociation enthalpy (eV)
methylsulfinyl	CS(=O)CCc1cccs1	CS(=O)[CH]Cc1cccs1 + [H]	4.269
hydroxy	OCCc1cccs1	O[CH]Cc1cccs1 + [H]	4.137
cyano	N#CCCc1cccs1	N#C[CH]Cc1cccs1 + [H]	4.053
acetoxy	CC(=O)OCCc1cccs1	CC(=O)O[CH]Cc1cccs1 + [H]	4.267
methoxycarbonyl	COC(=O)CCc1cccs1	COC(=O)[CH]Cc1cccs1 + [H]	4.119
H	CCc1cccs1	[CH2]Cc1cccs1 + [H]	4.408
trifluoromethoxy	FC(F)(F)OCCc1cccs1	FC(F)(F)O[CH]Cc1cccs1 + [H]	4.307
bromo	BrCCc1cccs1	Br[CH]Cc1cccs1 + [H]	4.318
4-nitrophenyl	O=[N+]([O-])c1ccc(CCc2cccs2)cc1	O=[N+]([O-])c1ccc([CH]Cc2cccs2)cc1 + [H]	3.853

substituent	molecule	product	bond dissociation enthalpy (eV)
formyl	O=CCCCCC(F)(F)F	[CH2]CC=O + [CH2]CC(F)(F)F	3.899
bromo	FC(F)(F)CCCCBr	[CH2]CC(F)(F)F + [CH2]CBr	3.808
amino	NCCCCC(F)(F)F	[CH2]CN + [CH2]CC(F)(F)F	3.913
vinyl	C=CCCCCC(F)(F)F	[CH2]CC=C + [CH2]CC(F)(F)F	3.916
methoxy	COCCCCC(F)(F)F	[CH2]COC + [CH2]CC(F)(F)F	3.948
carboxy	O=C(O)CCCCC(F)(F)F	[CH2]CC(=O)O + [CH2]CC(F)(F)F	3.916
isopropyl	CC(C)CCCCC(F)(F)F	[CH2]CC(C)C + [CH2]CC(F)(F)F	3.902
methylthio	CSCCCCC(F)(F)F	[CH2]CSC + [CH2]CC(F)(F)F	3.856
benzyl	FC(F)(F)CCCCCc1ccccc1	[CH2]CC(F)(F)F + [CH2]CCc1ccccc1	3.917
phenyl	FC(F)(F)CCCCc1ccccc1	[CH2]CC(F)(F)F + [CH2]Cc1ccccc1	3.936
cyclopropyl	FC(F)(F)CCCCC1CC1	[CH2]CC(F)(F)F + [CH2]CC1CC1	3.911
methylsulfonyl	CS(=O)(=O)CCCCC(F)(F)F	[CH2]CS(C)(=O)=O + [CH2]CC(F)(F)F	3.867
ethynyl	C#CCCCCC(F)(F)F	C#CC[CH2] + [CH2]CC(F)(F)F	3.947
hydroxymethyl	OCCCCCC(F)(F)F	[CH2]CCO + [CH2]CC(F)(F)F	3.917
dimethylamino	CN(C)CCCCC(F)(F)F	[CH2]CN(C)C + [CH2]CC(F)(F)F	3.906
acetyl	CC(=O)CCCCC(F)(F)F	[CH2]CC(C)=O + [CH2]CC(F)(F)F	3.914
nitro	O=[N+]([O-])CCCCC(F)(F)F	[CH2]C[N+](=O)[O-] + [CH2]CC(F)(F)F	3.947
aminomethyl	NCCCCCC(F)(F)F	[CH2]CCN + [CH2]CC(F)(F)F	3.895
fluoro	FCCCCC(F)(F)F	[CH2]CF + [CH2]CC(F)(F)F	3.939
H	CCCCC(F)(F)F	[CH2]C + [CH2]CC(F)(F)F	3.892

substituent	molecule	product	bond dissociation enthalpy (eV)
methyl	CCC(=O)c1cccc(S(C)(=O)=O)c1	[CH2]C + CS(=O)(=O)c1cccc([C]=O)c1	3.705
ethynyl	C#CCC(=O)c1cccc(S(C)(=O)=O)c1	C#C[CH2] + CS(=O)(=O)c1cccc([C]=O)c1	3.155
fluoro	CS(=O)(=O)c1cccc(C(=O)CF)c1	CS(=O)(=O)c1cccc([C]=O)c1 + [CH2]F	3.588
acetyl	CC(=O)CC(=O)c1cccc(S(C)(=O)=O)c1	[CH2]C(C)=O + CS(=O)(=O)c1cccc([C]=O)c1	3.447
methylsulfonyl	CS(=O)(=O)CC(=O)c1cccc(S(C)(=O)=O)c1	[CH2]S(C)(=O)=O + CS(=O)(=O)c1cccc([C]=O)c1	3.781
acetoxy	CC(=O)OCC(=O)c1cccc(S(C)(=O)=O)c1	[CH2]OC(C)=O + CS(=O)(=O)c1cccc([C]=O)c1	3.600
cyclopropyl	CS(=O)(=O)c1cccc(C(=O)CC2CC2)c1	CS(=O)(=O)c1cccc([C]=O)c1 + [CH2]C1CC1	3.568
vinyl	C=CCC(=O)c1cccc(S(C)(=O)=O)c1	[CH2]C=C + CS(=O)(=O)c1cccc([C]=O)c1	3.052
tert-butyl	CC(C)(C)CC(=O)c1cccc(S(C)(=O)=O)c1	[CH2]C(C)(C)C + CS(=O)(=O)c1cccc([C]=O)c1	3.686
H	CC(=O)c1cccc(S(C)(=O)=O)c1	[CH3] + CS(=O)(=O)c1cccc([C]=O)c1	3.738
nitro	CS(=O)(=O)c1cccc(C(=O)C[N+](=O)[O-])c1	CS(=O)(=O)c1cccc([C]=O)c1 + [CH2][N+](=O)[O-]	3.500
hydroxy	CS(=O)(=O)c1cccc(C(=O)CO)c1	CS(=O)(=O)c1cccc([C]=O)c1 + [CH2]O	3.620
isopropyl	CC(C)CC(=O)c1cccc(S(C)(=O)=O)c1	[CH2]C(C)C + CS(=O)(=O)c1cccc([C]=O)c1	3.723
aminomethyl	CS(=O)(=O)c1cccc(C(=O)CCN)c1	CS(=O)(=O)c1cccc([C]=O)c1 + [CH2]CN	3.774
carbamoyl	CS(=O)(=O)c1cccc(C(=O)CC(N)=O)c1	CS(=O)(=O)c1cccc([C]=O)c1 + [CH2]C(N)=O	3.593
trifluoromethyl	CS(=O)(=O)c1cccc(C(=O)CC(F)(F)F)c1	CS(=O)(=O)c1cccc([C]=O)c1 + [CH2]C(F)(F)F	3.648
carboxy	CS(=O)(=O)c1cccc(C(=O)CC(=O)O)c1	CS(=O)(=O)c1cccc([C]=O)c1 + [CH2]C(=O)O	3.440
hydroxymethyl	CS(=O)(=O)c1cccc(C(=O)CCO)c1	CS(=O)(=O)c1cccc([C]=O)c1 + [CH2]CO	3.807
formyl	CS(=O)(=O)c1cccc(C(=O)CC=O)c1	CS(=O)(=O)c1cccc([C]=O)c1 + [CH2]C=O	3.328
methoxycarbonyl	COC(=O)CC(=O)c1cccc(S(C)(=O)=O)c1	[CH2]C(=O)OC + CS(=O)(=O)c1cccc([C]=O)c1	3.473